# Electron affinities of radicals, computed (gas phase, 298.15 K, ±0.5 kcal/mol)

radical: anion, electron affinity (kcal/mol)
N#C[CH]NC(=O)OCBr: N#C[CH-]NC(=O)OCBr, 43.7
CSCOC(=O)[N]Cc1ccccc1: CSCOC(=O)[N-]Cc1ccccc1, 69.9
CSCOC(=O)[N]C[N+](=O)[O-]: CSCOC(=O)[N-]C[N+](=O)[O-], 85.1
N#CC[N]C(=O)OCBr: N#CC[N-]C(=O)OCBr, 89.2